**Calculated bond strengths of O=C(O)c1nc(Cl)co1 (isolated molecules, 298.15 K, ±2 kJ/mol)**

{"bond": "C-H", "radicals_formed": "O=C(O)c1nc(Cl)[c]o1 + [H]", "bond_dissociation_enthalpy_kj_per_mol": 518}
{"bond": "O-H", "radicals_formed": "[O]C(=O)c1nc(Cl)co1 + [H]", "bond_dissociation_enthalpy_kj_per_mol": 469}
{"bond": "C-O", "radicals_formed": "O=[C]c1nc(Cl)co1 + [OH]", "bond_dissociation_enthalpy_kj_per_mol": 460}
{"bond": "C-C", "radicals_formed": "O=[C]O + Clc1co[c]n1", "bond_dissociation_enthalpy_kj_per_mol": 453}
{"bond": "C-Cl", "radicals_formed": "O=C(O)c1n[c]co1 + [Cl]", "bond_dissociation_enthalpy_kj_per_mol": 419}